A distorted molecule, calculated positions (Å), relaxed positions (Å), forces (eV/Å, ±0.009) and work on the way back, half of force times distance (eV). Atoms in the order of the SMILES, hydrogens last

C/N=C(/CSC)C(F)F

18
positions, relaxed positions, forces, work
C -2.24 -0.43 0.62 -2.26 -0.43 0.69 -0.17 0.32 3.92 0.14
N -1.23 -0.01 -0.25 -1.30 -0.03 -0.33 -1.17 1.65 -2.29 0.12
C -0.13 -0.54 -0.43 -0.14 -0.55 -0.40 1.19 -1.56 1.09 0.02
C 0.84 -0.07 -1.47 0.80 -0.08 -1.46 -0.58 -0.81 -0.49 0.01
S 2.17 0.80 -0.71 2.21 0.79 -0.72 1.43 -0.31 0.18 0.03
C 1.33 2.18 0.03 1.33 2.18 0.01 -1.69 -0.28 -1.29 0.01
C 0.40 -1.63 0.53 0.42 -1.62 0.53 2.13 0.62 0.02 0.02
F 0.34 -1.18 1.83 0.37 -1.20 1.82 0.29 0.33 -0.39 0.00
F -0.27 -2.76 0.54 -0.31 -2.76 0.44 -1.20 -1.28 -0.56 0.05
H -3.17 -0.66 0.17 -3.19 -0.68 0.18 -0.52 -0.13 -1.05 0.00
H -2.50 0.44 1.32 -2.46 0.44 1.31 0.46 -1.10 -0.90 0.01
H -1.96 -1.29 1.27 -1.96 -1.26 1.32 -0.27 0.43 -0.29 0.00
H 1.26 -0.96 -2.01 1.24 -0.91 -2.01 -0.22 0.85 0.41 0.02
H 0.31 0.57 -2.18 0.27 0.57 -2.15 -0.05 -0.11 -0.06 0.00
H 0.85 2.75 -0.79 0.83 2.77 -0.76 0.13 -0.03 0.44 0.01
H 2.08 2.77 0.46 2.08 2.80 0.51 0.78 0.74 0.79 0.03
H 0.54 1.87 0.72 0.60 1.84 0.75 0.30 0.11 0.12 0.01
H 1.47 -1.90 0.30 1.46 -1.86 0.30 -0.83 0.56 0.34 0.02

Sum of the work: 0.51 eV. Energy above the relaxed shape: 0.49 eV